Bond strengths, computed (gas phase, 298.15 K, ±2 kJ/mol)

CCCOC(=O)CC(F)(F)F:

bond: radicals formed, bond dissociation enthalpy (kJ/mol)
C-C: [CH3] + [CH2]COC(=O)CC(F)(F)F, 379.9
C-C: [CH2]C + [CH2]OC(=O)CC(F)(F)F, 376.1
C-O: [CH2]CC + [O]C(=O)CC(F)(F)F, 384.8
C-O: CCC[O] + O=[C]CC(F)(F)F, 419.7
C-C: CCCO[C]=O + [CH2]C(F)(F)F, 385.7
C-C: [CH2]C(=O)OCCC + F[C](F)F, 391.9
C-F: CCCOC(=O)C[C](F)F + [F], 529.8
C-H: [CH2]CCOC(=O)CC(F)(F)F + [H], 426.1
C-H: C[CH]COC(=O)CC(F)(F)F + [H], 415.5
C-H: CC[CH]OC(=O)CC(F)(F)F + [H], 412.7
C-H: CCCOC(=O)[CH]C(F)(F)F + [H], 418.5

CCCOC(=O)CC(N)=O:

C-C: [CH3] + [CH2]COC(=O)CC(N)=O, 380.7
C-C: [CH2]C + [CH2]OC(=O)CC(N)=O, 376.6
C-O: [CH2]CC + NC(=O)CC([O])=O, 386.6
C-O: CCC[O] + NC(=O)C[C]=O, 425.1
C-C: CCCO[C]=O + [CH2]C(N)=O, 379.4
C-C: [CH2]C(=O)OCCC + N[C]=O, 353.9
C-N: CCCOC(=O)C[C]=O + [NH2], 425.1
C-H: [CH2]CCOC(=O)CC(N)=O + [H], 427.5
C-H: C[CH]COC(=O)CC(N)=O + [H], 416.1
C-H: CC[CH]OC(=O)CC(N)=O + [H], 413.0
C-H: CCCOC(=O)[CH]C(N)=O + [H], 388.7
N-H: CCCOC(=O)CC([NH])=O + [H], 479.7

CCCOC(=O)CC=O:

C-C: [CH3] + [CH2]COC(=O)CC=O, 380.6
C-C: [CH2]C + [CH2]OC(=O)CC=O, 375.9
C-O: [CH2]CC + [O]C(=O)CC=O, 383.6
C-O: CCC[O] + O=[C]CC=O, 420.8
C-C: CCCO[C]=O + [CH2]C=O, 352.7
C-C: [CH2]C(=O)OCCC + [CH]=O, 326.9
C-H: [CH2]CCOC(=O)CC=O + [H], 426.7
C-H: C[CH]COC(=O)CC=O + [H], 415.0
C-H: CC[CH]OC(=O)CC=O + [H], 412.7
C-H: CCCOC(=O)[CH]C=O + [H], 380.3
C-H: CCCOC(=O)C[C]=O + [H], 374.7

CCCOC(=O)CCN:

C-C: [CH3] + [CH2]COC(=O)CCN, 380.0
C-C: [CH2]C + [CH2]OC(=O)CCN, 373.3
C-O: [CH2]CC + NCCC([O])=O, 378.4
C-O: CCC[O] + NCC[C]=O, 421.0
C-C: CCCO[C]=O + [CH2]CN, 397.2
C-C: [CH2]C(=O)OCCC + [CH2]N, 336.5
C-N: [CH2]CC(=O)OCCC + [NH2], 364.0
C-H: [CH2]CCOC(=O)CCN + [H], 425.7
C-H: C[CH]COC(=O)CCN + [H], 417.5
C-H: CC[CH]OC(=O)CCN + [H], 410.9
C-H: CCCOC(=O)[CH]CN + [H], 399.8
C-H: CCCOC(=O)C[CH]N + [H], 385.8
N-H: CCCOC(=O)CC[NH] + [H], 424.8

CCCOC(=O)CF:

C-C: [CH3] + [CH2]COC(=O)CF, 380.1
C-C: [CH2]C + [CH2]OC(=O)CF, 375.6
C-O: [CH2]CC + [O]C(=O)CF, 384.2
C-O: CCC[O] + O=[C]CF, 417.0
C-C: CCCO[C]=O + [CH2]F, 378.9
C-F: [CH2]C(=O)OCCC + [F], 437.5
C-H: [CH2]CCOC(=O)CF + [H], 426.3
C-H: C[CH]COC(=O)CF + [H], 416.1
C-H: CC[CH]OC(=O)CF + [H], 412.7
C-H: CCCOC(=O)[CH]F + [H], 390.7

CCCOC(=O)CO:

C-C: [CH3] + [CH2]COC(=O)CO, 380.4
C-C: [CH2]C + [CH2]OC(=O)CO, 376.5
C-O: [CH2]CC + [O]C(=O)CO, 390.0
C-O: CCC[O] + O=[C]CO, 426.0
C-C: CCCO[C]=O + [CH2]O, 379.6
C-O: [CH2]C(=O)OCCC + [OH], 381.9
C-H: [CH2]CCOC(=O)CO + [H], 426.2
C-H: C[CH]COC(=O)CO + [H], 416.1
C-H: CC[CH]OC(=O)CO + [H], 413.0
C-H: CCCOC(=O)[CH]O + [H], 355.0
O-H: CCCOC(=O)C[O] + [H], 459.0

CCCOC(=O)CP(=O)(OC)OC:

C-C: [CH3] + [CH2]COC(=O)CP(=O)(OC)OC, 382.2
C-C: [CH2]C + [CH2]OC(=O)CP(=O)(OC)OC, 379.9
C-O: [CH2]CC + COP(=O)(CC([O])=O)OC, 385.6
C-O: CCC[O] + COP(=O)(C[C]=O)OC, 428.4
C-C: CCCO[C]=O + [CH2]P(=O)(OC)OC, 392.3
C-P: [CH2]C(=O)OCCC + CO[P](=O)OC, 370.3
O-P: CCCOC(=O)C[P](=O)OC + C[O], 465.1
C-O: CCCOC(=O)CP([O])(=O)OC + [CH3], 386.2
C-H: [CH2]CCOC(=O)CP(=O)(OC)OC + [H], 426.4
C-H: C[CH]COC(=O)CP(=O)(OC)OC + [H], 413.7
C-H: CC[CH]OC(=O)CP(=O)(OC)OC + [H], 416.1
C-H: CCCOC(=O)[CH]P(=O)(OC)OC + [H], 414.6
C-H: [CH2]OP(=O)(CC(=O)OCCC)OC + [H], 420.1

CCCOC(=O)CS:

C-C: [CH3] + [CH2]COC(=O)CS, 379.5
C-C: [CH2]C + [CH2]OC(=O)CS, 374.7
C-O: [CH2]CC + [O]C(=O)CS, 376.8
C-O: CCC[O] + O=[C]CS, 415.4
C-C: CCCO[C]=O + [CH2]S, 356.0
C-S: [CH2]C(=O)OCCC + [SH], 290.2
C-H: [CH2]CCOC(=O)CS + [H], 426.0
C-H: C[CH]COC(=O)CS + [H], 415.0
C-H: CC[CH]OC(=O)CS + [H], 412.5
C-H: CCCOC(=O)[CH]S + [H], 351.7
S-H: CCCOC(=O)C[S] + [H], 366.0